Calculated conformers (gas phase, atoms numbered as in the SMILES, hydrogens last, ±0.1 kcal/mol):

CP(C)C1=C[C@H]1CO

conformer,shape,ΔE (kcal/mol)
1,C1-P2-C4-C5 -39°; C5-C6-C7-O8 36°; C6-C7-O8-H19 -39°,0.00
2,C1-P2-C4-C5 133°; C5-C6-C7-O8 139°; C6-C7-O8-H19 -62°,0.32
3,C1-P2-C4-C5 -29°; C5-C6-C7-O8 143°; C6-C7-O8-H19 62°,0.37
4,C1-P2-C4-C5 -34°; C5-C6-C7-O8 -87°; C6-C7-O8-H19 54°,0.61
5,C1-P2-C4-C5 -32°; C5-C6-C7-O8 -81°; C6-C7-O8-H19 -60°,1.34

CC[C@H]1CC[C@@H](C2CC2)C1

conformer,shape,ΔE (kcal/mol)
1,C1-C2-C3-C4 179°; C5-C6-C7-C8 -155°,0.00
2,C1-C2-C3-C4 64°; C5-C6-C7-C8 -158°,0.35
3,C1-C2-C3-C4 180°; C5-C6-C7-C8 33°,0.92
4,C1-C2-C3-C4 65°; C5-C6-C7-C8 34°,0.93
5,C1-C2-C3-C4 64°; C5-C6-C7-C8 149°,1.04

CC#CC(CCO)(OC)OC

conformer,shape,ΔE (kcal/mol)
1,C3-C4-C5-C6 -56°; C4-C5-C6-O7 -64°; C5-C6-O7-H19 56°; C3-C4-O8-C9 56°; C3-C4-O10-C11 -176°; hydrogen bond O7-H···O10 2.11 Å,0.00
2,C3-C4-C5-C6 -178°; C4-C5-C6-O7 -69°; C5-C6-O7-H19 58°; C3-C4-O8-C9 -52°; C3-C4-O10-C11 -57°; hydrogen bond O7-H···O8 2.08 Å,0.71
3,C3-C4-C5-C6 63°; C4-C5-C6-O7 74°; C5-C6-O7-H19 -47°; C3-C4-O8-C9 59°; C3-C4-O10-C11 55°; hydrogen bond O7-H···O8 1.99 Å,0.76
4,C3-C4-C5-C6 179°; C4-C5-C6-O7 74°; C5-C6-O7-H19 -48°; C3-C4-O8-C9 -60°; C3-C4-O10-C11 -58°; hydrogen bond O7-H···O8 2.01 Å,0.80
5,C3-C4-C5-C6 -178°; C4-C5-C6-O7 76°; C5-C6-O7-H19 -50°; C3-C4-O8-C9 -65°; C3-C4-O10-C11 16°; hydrogen bond O7-H···O8 2.02 Å,2.14

CN[C@H]1CN(C)CC[C@H](CO[C@@]23CCC[C@H]2CCOC3)N1

conformer,shape,ΔE (kcal/mol)
1,C1-N2-C3-C4 84°; C8-C9-C10-O11 173°; C9-C10-O11-C12 172°; C10-O11-C12-C13 88°; O11 on C12 axial; C13 on C12 equatorial; C15 on C16 equatorial,0.00
2,C1-N2-C3-C4 159°; C8-C9-C10-O11 58°; C9-C10-O11-C12 -161°; C10-O11-C12-C13 80°; O11 on C12 axial; C13 on C12 equatorial; C15 on C16 equatorial,1.27
3,C1-N2-C3-C4 71°; C8-C9-C10-O11 172°; C9-C10-O11-C12 144°; C10-O11-C12-C13 63°; O11 on C12 axial; C13 on C12 equatorial; C15 on C16 equatorial; hydrogen bond N21-H···O19 2.20 Å,1.28
4,C1-N2-C3-C4 -65°; C8-C9-C10-O11 58°; C9-C10-O11-C12 -161°; C10-O11-C12-C13 80°; O11 on C12 axial; C13 on C12 equatorial; C15 on C16 equatorial,2.78
5,C1-N2-C3-C4 81°; C8-C9-C10-O11 51°; C9-C10-O11-C12 163°; C10-O11-C12-C13 54°,3.69